# Bond dissociation enthalpy by substituent, computed (isolated molecules, 298.15 K, from a machine-learned potential, ±3 kJ/mol)

substituent  molecule                        product                                 bond dissociation enthalpy (kJ/mol)
carbamoyl    CC(C)c1cccc(C(=O)NCC(N)=O)c1    CC(C)c1[c]ccc(C(=O)NCC(N)=O)c1 + [H]    470
tert-butyl   CC(C)c1cccc(C(=O)NCC(C)(C)C)c1  CC(C)c1[c]ccc(C(=O)NCC(C)(C)C)c1 + [H]  470
chloro       CC(C)c1cccc(C(=O)NCCl)c1        CC(C)c1[c]ccc(C(=O)NCCl)c1 + [H]        472
mercapto     CC(C)c1cccc(C(=O)NCS)c1         CC(C)c1[c]ccc(C(=O)NCS)c1 + [H]         470
methylthio   CSCNC(=O)c1cccc(C(C)C)c1        CSCNC(=O)c1cc[c]c(C(C)C)c1 + [H]        469
ethynyl      C#CCNC(=O)c1cccc(C(C)C)c1       C#CCNC(=O)c1cc[c]c(C(C)C)c1 + [H]       470
fluoro       CC(C)c1cccc(C(=O)NCF)c1         CC(C)c1[c]ccc(C(=O)NCF)c1 + [H]         472
formyl       CC(C)c1cccc(C(=O)NCC=O)c1       CC(C)c1[c]ccc(C(=O)NCC=O)c1 + [H]       470